## Enthalpies of isomers of C6H11NO, computed (isolated molecules, 298.15 K, ±0.008 eV)

isomer        relative enthalpy (eV)
C=CC/N=C/CCO  0.000
C=CC/N=C\CCO  0.240